Tautomers, calculated (isolated molecules, 298.15 K, machine-learned potential, ±0.4 kcal/mol)

tautomer A	tautomer B	ΔH (A to B) (kcal/mol)	ΔG (A to B) (kcal/mol)
CC(=CO)CCC1CC1	CC(C=O)CCC1CC1	-7.2	-7.1